Enthalpies of isomers, computed (gas phase, 298.15 K, from a machine-learned potential, ±0.2 kcal/mol)

C10H18N2:

isomer: enthalpy above the lowest of these (kcal/mol)
- C(=N\C1CCCC1)/[C@H]1CCCN1: 0.0
- C(=N/C1CCCC1)/[C@H]1CCCN1: 4.7

C7H12O2:

- C[C@H]1CC[C@@H]1CC(=O)O: 0.0
- O=C[C@H]1CC[C@@H]1CCO: 25.4
- OCC/C=C(\O)C1CC1: 33.5
- O/C=C(\CCO)C1CC1: 35.9
- COC[C@H]1CC[C@@H]1C=O: 36.7
- CO/C=C(\OC)C1CC1: 60.3

C11H18N4O2S:

- CCN(C)[C@H]1CCCC[C@@H]1C(=O)Oc1nnsn1: 0.0
- CCN(C)[C@H]1CCCC[C@H]1C(=O)Oc1nnsn1: 3.0

C8H10N2O2:

- NC/C(=N\O)Oc1ccccc1: 0.0
- NC/C(=N/O)Oc1ccccc1: 0.2